Computed electron affinities of radicals (isolated molecules, 298.15 K, machine-learned potential, ±0.4 kcal/mol)

radical: anion; electron affinity (kcal/mol)
COC(=O)[C]1CN1: COC(=O)[C-]1CN1; 32.7
COC(=O)C1C[N]1: COC(=O)C1C[N-]1; 31.2
O=[N+]([O-])c1cnc(S(=O)(=O)[N]C(F)(F)F)c(F)n1: O=[N+]([O-])c1cnc(S(=O)(=O)[N-]C(F)(F)F)c(F)n1; 120.2